## Computed reaction energies (gas phase, 298.15 K, ±0.9 kcal/mol)

| reaction | type | ΔH (kcal/mol) |
| --- | --- | --- |
| CCCC(=O)Nc1cccc(N)c1 + ClCl ⇌ CCCC(=O)Nc1cccc(N)c1Cl + Cl | chlorination of the aromatic ring | -30.3 |
| CCCC(=O)Nc1cccc(O)c1 + O[N+](=O)[O-] ⇌ CCCC(=O)Nc1cccc(O)c1[N+](=O)[O-] + O | nitration of the aromatic ring with nitric acid | -30.8 |
| CCCC(=O)Nc1cccc(OC(C)=O)c1 + ClCl ⇌ CCCC(=O)Nc1cc(OC(C)=O)ccc1Cl + Cl | chlorination of the aromatic ring | -30.0 |
| CCCC(=O)Nc1cccc([N+](=O)[O-])c1 + ClCl ⇌ CCCC(=O)Nc1cc(Cl)cc([N+](=O)[O-])c1 + Cl | chlorination of the aromatic ring | -27.8 |
| CCc1cccc(NC(=O)CBr)c1 + Cl ⇌ CCc1cccc(NC(=O)CCl)c1 + Br | exchange of bromine for chlorine | 1.9 |
| CCc1cccc(NC(=O)CC(=O)O)c1 + CO ⇌ CCc1cccc(NC(=O)CC(=O)OC)c1 + O | esterification with methanol | -5.4 |
| CCc1cccc(NC(=O)CC(C)(C)C)c1 + C ⇌ CC + Cc1cccc(NC(=O)CC(C)(C)C)c1 | exchange of groups with methane | 2.7 |
| CCc1cccc(NC(=O)CC(F)(F)F)c1 + ClCl ⇌ CCc1ccc(Cl)c(NC(=O)CC(F)(F)F)c1 + Cl | chlorination of the aromatic ring | -30.0 |